Conformers, computed (gas phase, atoms numbered as in the SMILES, hydrogens last, machine-learned potential, ±0.1 kcal/mol)

CC/N=C(\CC)OC:

conformer: shape | ΔE (kcal/mol)
1: C1-C2-N3-C4 -98°; N3-C4-C5-C6 -92°; N3-C4-O7-C8 2° | 0.00
2: C1-C2-N3-C4 -176°; N3-C4-C5-C6 95°; N3-C4-O7-C8 -2° | 0.25
3: C1-C2-N3-C4 94°; N3-C4-C5-C6 -110°; N3-C4-O7-C8 1° | 0.35
4: C1-C2-N3-C4 176°; N3-C4-C5-C6 170°; N3-C4-O7-C8 0° | 0.77
5: C1-C2-N3-C4 102°; N3-C4-C5-C6 -169°; N3-C4-O7-C8 0° | 1.00

CC/N=C(/CCCO)OC:

1: C1-C2-N3-C4 -86°; N3-C4-C5-C6 -90°; C4-C5-C6-C7 50°; C5-C6-C7-O8 49°; C6-C7-O8-H22 -75°; hydrogen bond O8-H···N3 2.07 Å | 0.00
2: C1-C2-N3-C4 -87°; N3-C4-C5-C6 88°; C4-C5-C6-C7 -49°; C5-C6-C7-O8 -49°; C6-C7-O8-H22 75°; hydrogen bond O8-H···N3 2.06 Å | 0.40
3: C1-C2-N3-C4 -86°; N3-C4-C5-C6 7°; C4-C5-C6-C7 -70°; C5-C6-C7-O8 88°; C6-C7-O8-H22 -38°; hydrogen bond O8-H···N3 1.85 Å | 0.65
4: C1-C2-N3-C4 175°; N3-C4-C5-C6 7°; C4-C5-C6-C7 -85°; C5-C6-C7-O8 56°; C6-C7-O8-H22 18°; hydrogen bond O8-H···N3 1.92 Å | 0.73
5: C1-C2-N3-C4 -179°; N3-C4-C5-C6 -8°; C4-C5-C6-C7 -73°; C5-C6-C7-O8 -60°; C6-C7-O8-H22 176° | 2.41

CC/N=C(\CCCO)OC:

1: C1-C2-N3-C4 -98°; N3-C4-C5-C6 -90°; C4-C5-C6-C7 -52°; C5-C6-C7-O8 -54°; C6-C7-O8-H22 76° | 0.00
2: C1-C2-N3-C4 -92°; N3-C4-C5-C6 -111°; C4-C5-C6-C7 65°; C5-C6-C7-O8 63°; C6-C7-O8-H22 -179° | 1.14
3: C1-C2-N3-C4 176°; N3-C4-C5-C6 -111°; C4-C5-C6-C7 64°; C5-C6-C7-O8 62°; C6-C7-O8-H22 67° | 1.68
4: C1-C2-N3-C4 -100°; N3-C4-C5-C6 -92°; C4-C5-C6-C7 -179°; C5-C6-C7-O8 -62°; C6-C7-O8-H22 178° | 1.79
5: C1-C2-N3-C4 173°; N3-C4-C5-C6 -94°; C4-C5-C6-C7 -179°; C5-C6-C7-O8 -61°; C6-C7-O8-H22 180° | 2.10

CC/N=C(\CCO)OC:

1: C1-C2-N3-C4 -178°; N3-C4-C5-C6 -177°; C4-C5-C6-O7 -66°; C5-C6-O7-H19 65°; N3-C4-O8-C9 1° | 0.00
2: C1-C2-N3-C4 -102°; N3-C4-C5-C6 179°; C4-C5-C6-O7 -65°; C5-C6-O7-H19 66°; N3-C4-O8-C9 1° | 0.18
3: C1-C2-N3-C4 -96°; N3-C4-C5-C6 119°; C4-C5-C6-O7 -65°; C5-C6-O7-H19 172°; N3-C4-O8-C9 -2° | 1.24
4: C1-C2-N3-C4 -96°; N3-C4-C5-C6 -92°; C4-C5-C6-O7 180°; C5-C6-O7-H19 67°; N3-C4-O8-C9 1° | 1.52
5: C1-C2-N3-C4 -128°; N3-C4-C5-C6 -82°; C4-C5-C6-O7 -180°; C5-C6-O7-H19 178°; N3-C4-O8-C9 0° | 1.68

CC/N=C(/CCOC)OC:

1: C1-C2-N3-C4 88°; N3-C4-C5-C6 1°; C4-C5-C6-O7 -179°; C5-C6-O7-C8 180°; N3-C4-O9-C10 178° | 0.00
2: C1-C2-N3-C4 178°; N3-C4-C5-C6 79°; C4-C5-C6-O7 66°; C5-C6-O7-C8 -175°; N3-C4-O9-C10 -178° | 0.18
3: C1-C2-N3-C4 85°; N3-C4-C5-C6 81°; C4-C5-C6-O7 67°; C5-C6-O7-C8 -175°; N3-C4-O9-C10 179° | 0.32

CC/N=C(\CCOC)OC:

1: C1-C2-N3-C4 -119°; N3-C4-C5-C6 98°; C4-C5-C6-O7 -67°; C5-C6-O7-C8 178°; N3-C4-O9-C10 -2° | 0.00
2: C1-C2-N3-C4 -96°; N3-C4-C5-C6 117°; C4-C5-C6-O7 -64°; C5-C6-O7-C8 176°; N3-C4-O9-C10 -2° | 0.07
3: C1-C2-N3-C4 97°; N3-C4-C5-C6 103°; C4-C5-C6-O7 -66°; C5-C6-O7-C8 175°; N3-C4-O9-C10 -2° | 0.23
4: C1-C2-N3-C4 -180°; N3-C4-C5-C6 106°; C4-C5-C6-O7 -64°; C5-C6-O7-C8 179°; N3-C4-O9-C10 -2° | 0.30
5: C1-C2-N3-C4 101°; N3-C4-C5-C6 89°; C4-C5-C6-O7 -180°; C5-C6-O7-C8 -180°; N3-C4-O9-C10 -1° | 0.52